Computed geometry and vibrations (isolated molecules, Å, at the energy minimum):

C#Cc1nnc(C(F)(F)C(=O)[C@@H]2C[C@@H]3CCNC[C@H]32)s1, C13H13F2N3OS:

Vibrational wavenumbers, cm⁻¹: 13, 29, 36, 68, 83, 88, 95, 136, 176, 202, 214, 222, 258, 281, 320, 328, 332, 365, 391, 425, 453, 466, 490, 504, 521, 559, 606, 613, 632, 643, 659, 682, 690, 704, 749, 790, 798, 824, 849, 865, 907, 946, 958, 975, 981, 1001, 1047, 1090, 1105, 1118, 1133, 1141, 1149, 1157, 1166, 1181, 1184, 1208, 1234, 1244, 1261, 1282, 1295, 1306, 1320, 1338, 1359, 1377, 1384, 1414, 1437, 1438, 1483, 1493, 1494, 1495, 1502, 1506, 1790, 2180, 2995, 3023, 3026, 3029, 3040, 3073, 3078, 3080, 3093, 3103, 3139, 3459, 3518
Zero-point energy: 155.7 kcal/mol
Entropy at 298.15 K (vibrations below 60 cm^-1 counted as 60): 573.2 J/(mol K)
Rotational constants (GHz): 0.527, 0.199, 0.163

33
C#Cc1nnc(C(F)(F)C(=O)[C@@H]2C[C@@H]3CCNC[C@H]32)s1
C -1.59 -1.43 -6.50
C -1.08 -1.11 -5.46
C -0.45 -0.71 -4.25
N -0.87 -1.06 -3.06
N -0.09 -0.55 -2.08
C 0.89 0.18 -2.54
C 1.84 0.89 -1.63
F 1.30 2.09 -1.27
F 2.98 1.16 -2.30
C 2.18 0.05 -0.37
O 2.86 -0.93 -0.53
C 1.60 0.50 0.93
C 1.80 -0.39 2.18
C 0.37 0.03 2.59
C -0.74 -0.72 3.27
C -2.00 0.13 3.01
N -2.27 0.51 1.62
C -1.14 1.13 0.91
C 0.07 0.25 1.11
S 0.95 0.29 -4.25
H -2.05 -1.72 -7.42
H 1.84 1.54 1.11
H 1.86 -1.44 1.89
H 2.63 -0.15 2.85
H 0.45 1.02 3.06
H -0.85 -1.72 2.83
H -0.60 -0.84 4.35
H -1.91 1.05 3.59
H -2.89 -0.39 3.37
H -2.56 -0.31 1.09
H -0.96 2.12 1.34
H -1.42 1.26 -0.13
H -0.15 -0.73 0.67

O=C(Nc1ccncn1)c1cnon1, C7H5N5O2:

Vibrational wavenumbers, cm⁻¹: 47, 48, 84, 90, 192, 209, 261, 300, 358, 383, 503, 553, 608, 633, 642, 684, 685, 785, 792, 864, 870, 871, 899, 904, 945, 988, 1005, 1010, 1025, 1062, 1093, 1145, 1194, 1213, 1244, 1314, 1346, 1424, 1443, 1460, 1501, 1567, 1592, 1621, 1637, 1764, 3186, 3196, 3264, 3288, 3574
Zero-point energy: 82.0 kcal/mol
Entropy at 298.15 K (vibrations below 60 cm^-1 counted as 60): 436.3 J/(mol K)
Rotational constants (GHz): 2.528, 0.324, 0.287

19
O=C(Nc1ccncn1)c1cnon1
O -0.23 0.65 -1.82
C 0.60 0.22 -1.05
N 0.38 -0.16 0.24
C -0.82 -0.14 0.94
C -2.04 0.28 0.41
C -3.12 0.23 1.28
N -3.03 -0.19 2.55
C -1.81 -0.56 2.93
N -0.70 -0.56 2.20
C 2.01 0.06 -1.48
C 2.57 0.36 -2.75
N 3.84 0.08 -2.73
O 4.09 -0.39 -1.46
N 2.96 -0.39 -0.71
H 1.17 -0.50 0.77
H -2.13 0.62 -0.60
H -4.10 0.54 0.95
H -1.71 -0.91 3.95
H 2.09 0.75 -3.63

Cc1ccc(CO)nc1, C7H9NO:

Vibrational wavenumbers, cm⁻¹: 51, 73, 126, 209, 300, 336, 412, 412, 447, 510, 572, 654, 736, 764, 830, 855, 939, 991, 1009, 1041, 1052, 1070, 1113, 1149, 1232, 1256, 1266, 1279, 1311, 1350, 1410, 1423, 1477, 1495, 1505, 1515, 1538, 1617, 1658, 3007, 3039, 3042, 3108, 3129, 3168, 3173, 3193, 3683
Zero-point energy: 93.7 kcal/mol
Entropy at 298.15 K (vibrations below 60 cm^-1 counted as 60): 382.0 J/(mol K)
Rotational constants (GHz): 4.667, 1.009, 0.838

18
Cc1ccc(CO)nc1
C -2.58 -0.71 -1.28
C -1.26 -0.37 -0.67
C -0.05 -0.68 -1.30
C 1.15 -0.34 -0.70
C 1.12 0.30 0.54
C 2.39 0.71 1.25
O 2.13 1.26 2.51
N -0.02 0.61 1.15
C -1.17 0.28 0.56
H -2.68 -1.79 -1.41
H -2.69 -0.25 -2.26
H -3.40 -0.37 -0.65
H -0.06 -1.18 -2.26
H 2.09 -0.57 -1.17
H 3.03 -0.17 1.36
H 2.93 1.43 0.63
H 1.16 1.31 2.57
H -2.07 0.54 1.10